## Geometry and vibrations, computed (gas phase, Å, at the energy minimum)

### COC(=O)C(=S)Cc1ccc(C#N)cc1, C11H9NO2S

Frequencies (harmonic, cm-1): 17, 28, 46, 60, 102, 138, 144, 161, 183, 238, 251, 326, 358, 384, 407, 415, 478, 526, 545, 548, 589, 655, 703, 740, 785, 824, 837, 856, 872, 901, 978, 993, 1007, 1042, 1091, 1132, 1184, 1190, 1200, 1217, 1221, 1228, 1272, 1318, 1319, 1342, 1356, 1444, 1473, 1479, 1497, 1505, 1546, 1613, 1658, 1760, 2281, 3069, 3070, 3137, 3153, 3182, 3190, 3197, 3211, 3212
Zero-point energy: 4.828 eV
Entropy at 298.15 K (vibrations below 60 cm^-1 counted as 60): 506.9 J/(mol K)
Rotational constants (GHz): 0.929, 0.296, 0.262

24
C11H9NO2S
H 2.5604 1.3389 -1.5608
C -0.2197 -2.0643 0.0409
N 4.4117 2.9668 0.8925
C -3.4317 1.3272 -1.0358
C -1.5900 -1.5376 0.3771
C 2.6712 1.0733 0.5659
H -4.0431 2.0041 -0.4522
H -0.0005 -2.9025 0.6971
H -4.0258 0.8206 -1.7913
H -0.2251 -2.4035 -0.9947
S -2.4662 -2.0111 1.6490
C 2.2110 0.3527 1.6700
C 2.1989 0.7760 -0.7128
C 0.8100 -0.9708 0.2110
C 3.6337 2.1213 0.7469
C 1.2705 -0.2411 -0.8840
H 2.5816 0.5899 2.6563
O -2.9154 0.3744 -0.0950
C -2.1110 -0.5354 -0.6262
H -2.6141 1.8577 -1.5162
H 0.8929 -0.4680 -1.8711
H 0.9219 -1.2192 2.3401
O -1.8048 -0.5885 -1.7934
C 1.2834 -0.6608 1.4866

### CC(=O)NCCCN(C)C, C7H16N2O

Frequencies (harmonic, cm-1): 18, 52, 58, 82, 103, 144, 230, 257, 275, 293, 342, 400, 408, 434, 460, 528, 591, 612, 681, 789, 844, 891, 929, 994, 1001, 1023, 1058, 1067, 1099, 1111, 1127, 1148, 1193, 1200, 1268, 1284, 1302, 1312, 1337, 1385, 1399, 1411, 1417, 1442, 1470, 1478, 1483, 1489, 1495, 1496, 1500, 1508, 1513, 1520, 1562, 1742, 2927, 2949, 2955, 3042, 3045, 3052, 3053, 3079, 3084, 3093, 3126, 3129, 3131, 3132, 3156, 3585
Zero-point energy: 6.372 eV
Entropy at 298.15 K (vibrations below 60 cm^-1 counted as 60): 456.6 J/(mol K)
Rotational constants (GHz): 2.054, 0.788, 0.653

26
C7H16N2O
H -1.1745 -0.1584 -2.4500
H 2.9027 0.4257 1.6946
H -1.5570 2.0136 -1.4453
H -0.0587 -0.1466 1.2558
C -1.0548 1.5644 0.5854
H -2.0515 1.2535 0.9051
H 1.4765 -1.9169 -0.7250
H 1.6925 -0.4291 2.6670
H -2.2983 -0.2735 -1.0951
N -0.0692 0.8545 1.3743
H -1.0374 -2.6398 -2.1106
H 2.5088 1.0181 3.3028
C 2.0945 0.5499 2.4148
H 1.3948 -0.1620 -0.8809
H 0.1220 1.5891 -1.2080
N -0.4583 -1.1369 -0.7191
H 0.9945 -1.1898 -2.2711
H -2.0597 -2.4779 -0.6682
C -0.8950 1.3281 -0.9118
C 0.9222 -1.0958 -1.1771
C 1.0565 1.4709 1.8185
C -1.2535 -0.0846 -1.3524
O 1.2330 2.6767 1.7465
H -0.9364 2.6205 0.8144
H -0.4600 -3.2180 -0.5353
C -1.0338 -2.4356 -1.0292

### OCc1cc(Cl)n[nH]1, C4H5ClN2O

Frequencies (harmonic, cm-1): 49, 133, 206, 272, 330, 356, 426, 526, 564, 669, 683, 745, 802, 976, 982, 1033, 1071, 1133, 1183, 1207, 1297, 1357, 1410, 1418, 1434, 1499, 1516, 1606, 3051, 3105, 3280, 3672, 3835
Zero-point energy: 2.593 eV
Entropy at 298.15 K (vibrations below 60 cm^-1 counted as 60): 361.8 J/(mol K)
Rotational constants (GHz): 6.594, 0.837, 0.762

13
C4H5ClN2O
C -0.7010 -1.4470 -0.2176
C -0.7007 1.1521 0.1770
C -0.1332 -0.1007 0.0903
H -0.8909 -1.9983 0.7018
O 0.2104 -2.2474 -0.9539
H 1.8819 -0.6570 0.3724
H -1.6526 -1.3267 -0.7374
N 1.5184 1.3298 0.6576
C 0.3764 1.9844 0.5367
Cl 0.3138 3.6720 0.7944
H -1.7240 1.4324 0.0097
N 1.1750 0.0556 0.3885
H 0.3266 -1.8494 -1.8195